One bond to hydrogen stretched or pressed, calculated positions (Å) and forces (kcal/mol/Å, ±0.2). Atoms in the order of the SMILES, hydrogens last

molecule	bond	relaxed length (Å)	length (Å)	force on H, away from its neighbour (kcal/mol/Å)	energy above the relaxed shape (kcal/mol)
C=C(C=O)/C=C/c1ccc(Cl)cc1	C8–H19	1.081	1.297	-96.7	12.8
C=C(/C=C\c1ccc(Cl)cc1)C(C)(C)C	C4–H19	1.085	1.410	-105.7	23.3

## C=C(C=O)/C=C/c1ccc(Cl)cc1

atom x y z Fx Fy Fz
C1 -1.249 -3.675 -0.556 0.2 -0.2 0.8
C2 -0.691 -2.758 0.259 0.1 0.0 0.2
C3 -0.324 -3.255 1.609 -0.1 -0.4 0.1
O4 0.192 -2.612 2.493 -0.1 0.1 -0.1
C5 -0.471 -1.387 -0.182 0.3 -0.4 0.6
C6 0.067 -0.393 0.547 -0.6 -1.3 -0.3
C7 0.283 0.976 0.076 -2.9 -4.5 -2.9
C8 -0.183 1.455 -1.155 -45.0 -50.4 -52.0
C9 0.063 2.757 -1.558 -2.9 -3.0 -3.8
C10 0.784 3.604 -0.723 0.3 -0.5 0.9
Cl11 1.094 5.230 -1.226 -0.2 -0.2 -0.1
C12 1.253 3.165 0.505 0.1 -0.1 0.5
C13 0.996 1.856 0.895 0.0 2.0 -1.2
H14 -1.407 -4.691 -0.221 0.0 0.3 -0.1
H15 -1.554 -3.426 -1.562 -0.1 0.1 -0.5
H16 -0.568 -4.322 1.762 0.1 0.3 -0.1
H17 -0.779 -1.196 -1.204 0.1 -0.2 0.5
H18 0.383 -0.604 1.558 0.1 0.1 -0.2
H19 -0.868 0.681 -1.939 50.8 58.4 58.0
H20 -0.300 3.121 -2.507 0.0 0.4 -0.1
H21 1.807 3.837 1.144 0.0 -0.1 -0.1
H22 1.359 1.507 1.853 -0.2 -0.4 -0.1

## C=C(/C=C\c1ccc(Cl)cc1)C(C)(C)C

atom x y z Fx Fy Fz
C1 -1.718 -0.467 0.012 -0.3 -0.7 0.1
C2 -0.932 0.374 -0.670 0.0 -1.1 1.2
C3 -0.319 1.530 0.021 2.8 9.0 3.3
C4 0.359 1.542 1.179 23.8 79.8 29.6
C5 0.768 0.407 2.022 1.8 7.6 5.2
C6 1.202 -0.813 1.494 0.1 0.9 -2.3
C7 1.601 -1.851 2.322 0.0 -0.8 0.3
C8 1.569 -1.674 3.701 0.1 0.0 -0.1
Cl9 2.058 -2.970 4.739 0.1 0.0 -0.2
C10 1.163 -0.469 4.255 -0.6 0.1 -0.2
C11 0.776 0.564 3.411 -0.4 -1.0 0.4
C12 -0.676 0.263 -2.168 0.5 0.2 -0.6
C13 -1.304 -0.994 -2.762 -0.2 -0.1 0.4
C14 -1.272 1.482 -2.884 -0.5 -0.1 0.4
C15 0.834 0.224 -2.423 0.5 0.0 0.6
H16 -2.200 -1.313 -0.455 0.0 0.4 0.1
H17 -1.888 -0.321 1.070 0.0 0.0 0.1
H18 -0.459 2.492 -0.458 -0.1 -0.4 -0.3
H19 0.737 2.806 1.676 -28.2 -95.0 -36.9
H20 1.229 -0.948 0.423 0.2 -0.1 0.2
H21 1.941 -2.790 1.909 -0.3 0.5 0.2
H22 1.154 -0.344 5.327 0.1 0.0 0.0
H23 0.465 1.508 3.839 0.4 0.1 -0.6
H24 -1.072 -1.047 -3.826 0.2 0.2 -0.1
H25 -0.917 -1.896 -2.287 0.0 0.0 0.0
H26 -2.389 -0.987 -2.657 -0.1 -0.1 0.0
H27 -2.341 1.561 -2.684 0.0 0.0 -0.1
H28 -1.131 1.382 -3.960 0.1 0.0 -0.1
H29 -0.795 2.410 -2.574 0.3 0.3 0.0
H30 1.282 -0.666 -1.979 -0.2 0.2 -0.1
H31 1.332 1.098 -2.003 -0.1 -0.1 0.0
H32 1.032 0.202 -3.496 0.0 -0.1 -0.1